# Reaction energies, calculated (gas phase, 298.15 K, from a machine-learned potential, ±3 kJ/mol)

| reaction | heat of reaction (kJ/mol) |
| --- | --- |
| CP(C)C=CC=CS + water (O) = CP(C)C=CCC(O)S | -27.9 |
| CS(=O)(=O)C=CC=CC1CC1 + hydrogen ([H][H]) = CS(=O)(=O)CCC=CC1CC1 | -101.0 |
| CSC=CC=CC(=O)O + bromine (BrBr) = CSC=CC(Br)C(Br)C(=O)O | -71.2 |
| CSC=CC=CC=O + bromine (BrBr) = CSC(Br)C(Br)C=CC=O | -81.4 |
| C[Si](C)(C)C=CC=CBr + chlorine (ClCl) = C[Si](C)(C=CC=CBr)CCl + hydrogen chloride (Cl) | -111.2 |
| C[Si](C)(C)C=CC=CC(F)F + hydrogen bromide (Br) = C[Si](C)(C)C(Br)CC=CC(F)F | -52.1 |